# Computed geometry and vibrations (gas phase, Å, at the energy minimum)

## CC(=O)Nc1cccc(CCC(N)=O)c1, C11H14N2O2

Harmonic vibrations (cm^-1): 33, 35, 49, 77, 77, 92, 113, 182, 194, 274, 286, 339, 366, 418, 434, 460, 489, 518, 524, 538, 553, 582, 621, 637, 674, 706, 742, 751, 793, 811, 896, 912, 929, 971, 983, 989, 1008, 1020, 1026, 1035, 1060, 1104, 1124, 1182, 1192, 1193, 1233, 1263, 1285, 1308, 1331, 1348, 1378, 1408, 1421, 1467, 1479, 1486, 1498, 1500, 1515, 1558, 1642, 1653, 1664, 1739, 1758, 3042, 3059, 3066, 3101, 3120, 3145, 3150, 3178, 3186, 3205, 3221, 3544, 3645, 3686
Zero-point energy: 6.526 eV
Entropy at 298.15 K (vibrations below 60 cm^-1 counted as 60): 511.1 J/(mol K)
Rotational constants (GHz): 0.831, 0.453, 0.339

29
CC(=O)Nc1cccc(CCC(N)=O)c1 C11H14N2O2
H -0.06 -2.10 -0.08
C -1.14 2.26 1.47
C -0.09 1.59 2.09
N -0.78 1.05 -2.00
H -1.14 -2.81 1.06
C -0.52 1.27 -0.63
H -2.21 2.58 -0.37
H -1.23 1.79 -2.51
C -0.71 -0.17 -2.61
H 1.21 0.04 -0.62
O 0.23 -2.35 3.06
N -0.21 -2.49 0.84
H -0.34 -0.62 -4.65
C 0.77 0.78 1.35
H 2.66 -2.01 2.12
H 0.05 1.68 3.16
O -0.33 -1.18 -2.05
H -1.79 2.90 2.05
C 0.56 0.65 -0.02
C -1.37 2.10 0.11
C 1.88 -1.48 1.57
H -2.01 -0.85 -4.15
C 1.87 -0.01 2.01
H -1.40 0.79 -4.44
H 1.74 0.03 3.09
C -1.15 -0.19 -4.05
H 2.11 -1.56 0.51
C 0.56 -2.14 1.90
H 2.84 0.44 1.78

## C[S@](=O)CC(=O)O/N=C/c1ccc([N+](=O)[O-])cc1, C10H10N2O5S

Harmonic vibrations (cm^-1): 14, 23, 36, 42, 53, 63, 93, 138, 159, 176, 206, 224, 245, 282, 287, 328, 362, 394, 410, 417, 446, 507, 514, 536, 574, 638, 684, 693, 698, 713, 766, 788, 834, 854, 870, 877, 883, 957, 965, 974, 984, 993, 1002, 1009, 1034, 1098, 1121, 1132, 1148, 1196, 1212, 1238, 1283, 1326, 1343, 1344, 1374, 1385, 1439, 1448, 1454, 1470, 1535, 1585, 1644, 1651, 1674, 1822, 3049, 3091, 3135, 3155, 3164, 3167, 3191, 3213, 3237, 3238
Zero-point energy: 5.412 eV
Entropy at 298.15 K (vibrations below 60 cm^-1 counted as 60): 570.7 J/(mol K)
Rotational constants (GHz): 1.293, 0.112, 0.108

28
C[S@](=O)CC(=O)O/N=C/c1ccc([N+](=O)[O-])cc1 C10H10N2O5S
H -2.44 -3.16 -3.20
O 2.54 -0.79 3.25
C -2.06 -2.21 -2.86
C -1.46 0.09 -3.39
H -1.73 -2.80 -0.83
O -2.78 -2.48 -5.46
C -1.17 -0.75 -1.15
H 3.69 2.50 3.96
O -0.04 0.48 2.01
C -1.07 0.29 -2.08
N -2.37 -1.37 -5.15
H 1.15 2.29 4.38
C -0.77 -0.57 0.25
H 3.42 1.74 2.35
C -1.66 -1.99 -1.55
C 1.04 1.32 3.90
H -0.68 1.25 -1.76
C 3.71 1.57 3.39
O 1.18 2.38 1.75
N -0.33 0.56 0.63
S 2.59 0.39 4.15
O -2.28 -0.42 -5.92
H -0.84 -1.41 0.93
C -1.95 -1.15 -3.76
H 0.27 0.73 4.39
H 4.69 1.11 3.44
H -1.40 0.88 -4.13
C 0.75 1.51 2.44

## C[S@](=O)CC(=O)O/N=C\c1ccc([N+](=O)[O-])cc1, C10H10N2O5S

Harmonic vibrations (cm^-1): 24, 27, 39, 46, 67, 86, 109, 119, 174, 189, 217, 226, 265, 269, 306, 331, 369, 400, 417, 423, 452, 526, 552, 584, 587, 637, 684, 698, 702, 731, 767, 790, 814, 854, 868, 880, 889, 936, 944, 961, 987, 991, 1007, 1032, 1033, 1091, 1130, 1132, 1144, 1210, 1214, 1219, 1278, 1325, 1346, 1349, 1362, 1386, 1440, 1446, 1453, 1470, 1534, 1585, 1646, 1651, 1683, 1823, 3050, 3089, 3156, 3162, 3162, 3166, 3188, 3220, 3236, 3238
Zero-point energy: 5.430 eV
Entropy at 298.15 K (vibrations below 60 cm^-1 counted as 60): 561.9 J/(mol K)
Rotational constants (GHz): 0.721, 0.186, 0.154

28
C[S@](=O)CC(=O)O/N=C\c1ccc([N+](=O)[O-])cc1 C10H10N2O5S
H 0.62 0.32 -0.12
C 0.08 -0.61 1.77
H -2.10 0.36 -2.15
N 1.00 3.15 3.48
H -0.23 -1.14 -5.21
C 0.28 0.81 3.72
O -1.10 -2.71 -2.41
C 0.83 1.67 1.51
O 0.87 3.27 4.69
C -1.61 -0.40 -2.76
C -0.24 -1.95 1.27
H 0.20 0.98 4.78
N -0.74 -2.35 0.16
O 0.82 0.59 -2.29
H -0.06 -2.78 1.94
C 0.69 1.84 2.88
C -0.01 -0.42 3.15
H 0.68 -1.79 -3.81
S -0.12 0.44 -3.42
C 0.50 -0.92 -4.43
C 0.51 0.44 0.95
O 1.37 4.04 2.72
H -0.32 -1.24 3.78
C -1.25 -1.62 -1.96
H 1.42 -0.55 -4.86
H -2.23 -0.68 -3.61
O -1.05 -1.25 -0.67
H 1.17 2.50 0.90

## CC[C@H]1CCC[C@H](C=O)N1, C8H15NO

Harmonic vibrations (cm^-1): 60, 90, 114, 159, 193, 236, 253, 319, 364, 376, 436, 473, 496, 608, 662, 752, 778, 794, 848, 890, 897, 935, 947, 1009, 1016, 1049, 1065, 1090, 1117, 1130, 1174, 1175, 1209, 1249, 1270, 1285, 1320, 1329, 1349, 1359, 1376, 1388, 1391, 1399, 1407, 1420, 1475, 1487, 1496, 1500, 1506, 1509, 1517, 1780, 2937, 2983, 3005, 3012, 3018, 3035, 3040, 3040, 3075, 3081, 3088, 3099, 3113, 3124, 3506
Zero-point energy: 6.117 eV
Entropy at 298.15 K (vibrations below 60 cm^-1 counted as 60): 414.5 J/(mol K)
Rotational constants (GHz): 2.273, 0.848, 0.764

25
CC[C@H]1CCC[C@H](C=O)N1 C8H15NO
H -1.04 -0.97 -2.18
H 0.55 -0.63 3.13
H -0.52 -1.65 2.18
C -1.10 1.12 -2.70
C -0.39 -0.09 -2.11
C -1.17 0.31 0.28
H -1.73 1.20 -0.01
H -1.29 0.97 -3.77
C 0.13 -0.77 2.14
H -0.09 1.34 1.83
H 3.05 -0.00 0.38
H 0.31 -1.91 -0.44
C 1.25 -1.03 1.14
O 2.57 0.68 2.22
H -1.85 -0.55 0.19
H 1.72 -2.00 1.35
H -0.50 2.02 -2.59
H 0.51 -0.31 -2.68
N 0.83 -1.06 -0.26
C 0.02 0.09 -0.65
C 2.38 -0.03 1.26
H 0.67 0.97 -0.59
H -2.07 1.30 -2.23
H -1.55 0.56 2.40
C -0.70 0.44 1.73

## CC[C@H]1CCC[C@@H](C=O)N1, C8H15NO

Harmonic vibrations (cm^-1): 76, 111, 127, 147, 182, 238, 254, 294, 370, 381, 451, 456, 492, 542, 673, 740, 787, 816, 874, 882, 903, 952, 969, 982, 1037, 1052, 1077, 1084, 1137, 1155, 1177, 1185, 1208, 1245, 1287, 1305, 1311, 1322, 1352, 1370, 1379, 1384, 1399, 1413, 1419, 1425, 1474, 1483, 1488, 1490, 1500, 1508, 1524, 1780, 2856, 2893, 2925, 3022, 3031, 3036, 3036, 3037, 3076, 3081, 3085, 3091, 3111, 3117, 3546
Zero-point energy: 6.113 eV
Entropy at 298.15 K (vibrations below 60 cm^-1 counted as 60): 412.4 J/(mol K)
Rotational constants (GHz): 1.617, 1.077, 0.682

25
CC[C@H]1CCC[C@@H](C=O)N1 C8H15NO
C -2.80 0.82 0.32
H 2.07 -0.17 -1.54
H 1.19 -2.17 0.67
H 2.62 -1.14 0.67
H 0.46 -1.18 2.85
N -0.61 -0.22 0.48
C 0.81 -0.12 0.20
H 1.81 -0.05 2.80
H 1.21 0.87 0.50
H -1.85 1.46 -2.17
H 0.71 -1.30 -1.58
C 1.02 -0.28 -1.30
C 0.19 0.73 -2.09
H -1.71 -0.29 -1.96
C 1.57 -1.19 0.98
C -1.37 0.82 -0.16
H 0.57 1.74 -1.90
C -1.28 0.67 -1.68
H -0.81 -0.23 1.47
O -3.17 0.24 1.31
H -1.00 1.84 0.08
H 0.29 0.55 -3.16
H 2.10 -1.78 2.99
C 1.48 -1.04 2.49
H -3.50 1.42 -0.28

## NS(=O)(=O)[C@H]1CC[C@@H]2NCO[C@H]12, C6H12N2O3S

Harmonic vibrations (cm^-1): 60, 63, 124, 162, 207, 249, 265, 295, 315, 424, 437, 461, 504, 542, 567, 577, 646, 703, 734, 825, 865, 874, 884, 908, 915, 947, 962, 993, 1044, 1068, 1090, 1106, 1113, 1130, 1159, 1173, 1200, 1201, 1254, 1271, 1292, 1301, 1310, 1326, 1346, 1373, 1381, 1400, 1423, 1478, 1500, 1511, 1534, 1595, 3026, 3052, 3059, 3069, 3094, 3106, 3124, 3136, 3150, 3528, 3533, 3648
Zero-point energy: 5.431 eV
Entropy at 298.15 K (vibrations below 60 cm^-1 counted as 60): 430.2 J/(mol K)
Rotational constants (GHz): 1.657, 0.616, 0.524

24
NS(=O)(=O)[C@H]1CC[C@@H]2NCO[C@H]12 C6H12N2O3S
C 0.83 0.20 0.25
H -1.33 -2.11 -0.30
H 1.53 -1.84 0.26
H 0.42 -2.34 -1.91
H -2.80 1.45 -1.32
H 0.36 -0.63 -2.30
H 2.39 -0.82 -0.90
H 0.93 1.08 -0.38
N 0.88 1.89 2.38
N -2.05 -0.52 -1.48
O -1.52 0.96 0.21
O 1.40 -0.50 2.67
H -1.08 1.30 -1.78
C -0.65 -0.14 0.43
S 1.65 0.58 1.77
C -0.98 -1.16 -0.71
C 0.33 -1.35 -1.48
C 1.42 -1.02 -0.46
H 1.04 2.72 1.84
H -0.84 -0.54 1.43
O 2.98 1.00 1.46
C -1.89 0.88 -1.17
H -2.94 -0.82 -1.12
H -0.10 1.73 2.58